**Conformers of N#CCC(=O)/C=C\[C@H](O)CF, calculated (isolated molecules, atoms numbered as in the SMILES, hydrogens last, from a machine-learned potential, ±0.1 kcal/mol)**

| conformer | shape | relative energy (kcal/mol) |
| --- | --- | --- |
| 1 | C2-C3-C4-O5 -135°; C3-C4-C6-C7 166°; C6-C7-C8-O9 -158°; C7-C8-O9-H17 -172°; C7-C8-C10-F11 175° | 0.00 |
| 2 | C2-C3-C4-O5 140°; C3-C4-C6-C7 169°; C6-C7-C8-O9 -158°; C7-C8-O9-H17 -173°; C7-C8-C10-F11 175° | 0.21 |
| 3 | C2-C3-C4-O5 142°; C3-C4-C6-C7 -162°; C6-C7-C8-O9 -68°; C7-C8-O9-H17 73°; C7-C8-C10-F11 -57°; hydrogen bond O9-H···O5 1.96 Å | 0.45 |
| 4 | C2-C3-C4-O5 -141°; C3-C4-C6-C7 -164°; C6-C7-C8-O9 -75°; C7-C8-O9-H17 71°; C7-C8-C10-F11 53°; hydrogen bond O9-H···O5 2.03 Å | 1.31 |